## Calculated enthalpies of isomers (isolated molecules, 298.15 K)

### C8H17NS (±0.009 eV)

{"isomer": "CS[C@H]1CC[C@H](N(C)C)C1", "delta_h_relative_to_the_lowest_isomer_listed_ev": 0.000}
{"isomer": "CS[C@H]1CC[C@@H](N(C)C)C1", "delta_h_relative_to_the_lowest_isomer_listed_ev": 0.014}

### C13H13F3N4O3S (±0.04 eV)

{"isomer": "O=C(CCCO)n1nnc([C@H](O)c2ccc(C(F)(F)F)cc2S)n1", "delta_h_relative_to_the_lowest_isomer_listed_ev": 0.000}
{"isomer": "FC(F)(F)O[C@]12CC[C@H](Oc3ccnc4onnc34)N[C@H]1CCS2", "delta_h_relative_to_the_lowest_isomer_listed_ev": 0.188}
{"isomer": "CC[C@H](C)[C@H]1[C@@H]2[C@H](C(=O)N(C#N)c3ncno3)S[C@]12OC(F)(F)F", "delta_h_relative_to_the_lowest_isomer_listed_ev": 2.103}

### C5H11NO2 (±0.016 eV)

{"isomer": "COC(=O)[C@H](C)CN", "delta_h_relative_to_the_lowest_isomer_listed_ev": 0.000}
{"isomer": "COCCCC(N)=O", "delta_h_relative_to_the_lowest_isomer_listed_ev": 0.108}
{"isomer": "N=C(CO)CCCO", "delta_h_relative_to_the_lowest_isomer_listed_ev": 0.780}
{"isomer": "C/N=C(\\O)CCOC", "delta_h_relative_to_the_lowest_isomer_listed_ev": 0.896}
{"isomer": "CN(C)[C@H](O)CC=O", "delta_h_relative_to_the_lowest_isomer_listed_ev": 0.920}
{"isomer": "C=C[C@](O)(CN)OC", "delta_h_relative_to_the_lowest_isomer_listed_ev": 1.065}
{"isomer": "CN(C)COCC=O", "delta_h_relative_to_the_lowest_isomer_listed_ev": 1.509}
{"isomer": "COCC/C(C)=N\\O", "delta_h_relative_to_the_lowest_isomer_listed_ev": 2.168}

### C10H24N3OP (±0.011 eV)

{"isomer": "CCO[C@H](N)[C@H]1CCC[C@]1(NN)P(C)C", "delta_h_relative_to_the_lowest_isomer_listed_ev": 0.000}
{"isomer": "CCO[C@H](N)[C@@H]1CCC[C@@]1(NN)P(C)C", "delta_h_relative_to_the_lowest_isomer_listed_ev": 0.002}
{"isomer": "CCO[C@H](N)[C@H]1CCC[C@@]1(NN)P(C)C", "delta_h_relative_to_the_lowest_isomer_listed_ev": 0.060}
{"isomer": "CCO[C@H](N)[C@@H]1CCC[C@]1(NN)P(C)C", "delta_h_relative_to_the_lowest_isomer_listed_ev": 0.233}

### C8H13NO2 (±0.009 eV)

{"isomer": "CC(=O)N/C=C/C=C/CCO", "delta_h_relative_to_the_lowest_isomer_listed_ev": 0.000}
{"isomer": "CC(=O)N/C=C\\C=C/CCO", "delta_h_relative_to_the_lowest_isomer_listed_ev": 0.017}
{"isomer": "CC(=O)N/C=C\\C=C\\CCO", "delta_h_relative_to_the_lowest_isomer_listed_ev": 0.080}
{"isomer": "CC(=O)N/C=C/C=C\\CCO", "delta_h_relative_to_the_lowest_isomer_listed_ev": 0.096}

### C7H11BrF2N2 (±0.01 eV)

{"isomer": "NN[C@]1(Br)C[C@H]2[C@@H](F)CC[C@]21F", "delta_h_relative_to_the_lowest_isomer_listed_ev": 0.000}
{"isomer": "NN[C@]1(Br)C[C@H]2[C@H](F)CC[C@]21F", "delta_h_relative_to_the_lowest_isomer_listed_ev": 0.067}
{"isomer": "NN[C@]1(Br)C[C@H]2[C@H](F)CC[C@@]21F", "delta_h_relative_to_the_lowest_isomer_listed_ev": 1.000}
{"isomer": "NN[C@]1(Br)C[C@H]2[C@@H](F)CC[C@@]21F", "delta_h_relative_to_the_lowest_isomer_listed_ev": 1.077}

### C9H9ClN2O (±0.01 eV)

{"isomer": "N[C@H]1NC(=O)[C@@H]1c1ccc(Cl)cc1", "delta_h_relative_to_the_lowest_isomer_listed_ev": 0.000}
{"isomer": "N[C@H]1NC(=O)[C@H]1c1ccc(Cl)cc1", "delta_h_relative_to_the_lowest_isomer_listed_ev": 0.002}

### C9H15BN4O3 (±0.012 eV)

{"isomer": "C=C[C@]1(O)CNC[C@H]1Cc1n[nH]nc1B(O)O", "delta_h_relative_to_the_lowest_isomer_listed_ev": 0.000}
{"isomer": "C=C[C@]1(O)CNC[C@@H]1Cc1n[nH]nc1B(O)O", "delta_h_relative_to_the_lowest_isomer_listed_ev": 0.097}